# Calculated geometry and vibrations (isolated molecules, Å, at the energy minimum)

## OC[N@@]1C[C@@H]1C(F)(F)F, C4H6F3NO

Harmonic vibrations (cm^-1): 50, 96, 128, 192, 271, 315, 376, 388, 447, 512, 558, 589, 672, 812, 880, 941, 974, 1044, 1079, 1109, 1121, 1138, 1181, 1194, 1210, 1266, 1293, 1321, 1389, 1438, 1478, 1520, 1537, 3004, 3063, 3129, 3165, 3235, 3827
Zero-point energy: 2.972 eV
Entropy at 298.15 K (vibrations below 60 cm^-1 counted as 60): 384.7 J/(mol K)
Rotational constants (GHz): 2.867, 1.086, 0.942

15
C4H6F3NO
O -1.633 -1.537 -1.053
C -0.768 -0.535 -1.499
N 0.321 -0.347 -0.555
C 0.867 1.006 -0.506
C -0.017 0.502 0.568
C 0.543 0.083 1.891
F 1.824 -0.275 1.813
F 0.456 1.090 2.771
F -0.134 -0.949 2.402
H -1.104 -2.322 -0.887
H -1.381 0.367 -1.604
H -0.319 -0.777 -2.464
H 0.442 1.744 -1.173
H 1.932 1.067 -0.340
H -1.028 0.883 0.636

## OC[N@@]1C[C@H]1C(F)(F)F, C4H6F3NO

Harmonic vibrations (cm^-1): 54, 84, 141, 211, 257, 314, 344, 388, 458, 524, 544, 613, 698, 781, 832, 929, 1003, 1030, 1089, 1105, 1125, 1136, 1164, 1186, 1200, 1281, 1300, 1340, 1391, 1448, 1459, 1518, 1541, 3039, 3101, 3132, 3176, 3233, 3828
Zero-point energy: 2.975 eV
Entropy at 298.15 K (vibrations below 60 cm^-1 counted as 60): 384.6 J/(mol K)
Rotational constants (GHz): 3.150, 1.071, 0.974

15
C4H6F3NO
O 2.556 0.081 -0.824
C 1.382 -0.446 -0.273
N 0.622 0.634 0.339
C -0.381 1.301 -0.479
C -0.781 0.447 0.666
C -1.505 -0.847 0.430
F -1.424 -1.295 -0.827
F -2.802 -0.696 0.716
F -1.036 -1.820 1.223
H 2.994 0.581 -0.132
H 1.589 -1.180 0.509
H 0.862 -0.933 -1.098
H -0.552 0.902 -1.470
H -0.435 2.374 -0.379
H -1.090 0.895 1.600

## OC[N@@]1C[C@@H]1C(F)F, C4H7F2NO

Harmonic vibrations (cm^-1): 62, 91, 152, 175, 309, 322, 381, 414, 460, 580, 623, 856, 882, 938, 1027, 1058, 1099, 1108, 1120, 1129, 1138, 1187, 1214, 1261, 1284, 1352, 1381, 1390, 1440, 1488, 1521, 1537, 3006, 3064, 3110, 3128, 3152, 3224, 3833
Zero-point energy: 3.193 eV
Entropy at 298.15 K (vibrations below 60 cm^-1 counted as 60): 374.2 J/(mol K)
Rotational constants (GHz): 5.046, 1.021, 0.902

15
C4H7F2NO
O -2.122 0.021 1.817
C -1.036 -0.622 1.214
N -0.606 0.108 0.035
C 0.351 1.179 0.294
C 0.792 -0.097 -0.312
C 1.062 -0.183 -1.775
F 0.881 -1.458 -2.207
F 2.358 0.137 -2.029
H -2.810 0.107 1.153
H -0.253 -0.667 1.978
H -1.286 -1.636 0.895
H 0.241 2.058 -0.325
H 0.629 1.359 1.324
H 1.380 -0.777 0.295
H 0.417 0.472 -2.358

## OC[N@@]1C[C@H]1c1ccccc1, C9H11NO

Harmonic vibrations (cm^-1): 45, 85, 128, 184, 237, 288, 366, 410, 425, 447, 478, 583, 626, 639, 714, 738, 764, 817, 866, 888, 939, 978, 993, 1010, 1018, 1038, 1048, 1056, 1074, 1106, 1110, 1136, 1170, 1174, 1198, 1232, 1278, 1312, 1331, 1353, 1388, 1411, 1427, 1481, 1507, 1510, 1536, 1627, 1653, 3048, 3124, 3129, 3133, 3175, 3183, 3192, 3200, 3210, 3223, 3820
Zero-point energy: 5.037 eV
Entropy at 298.15 K (vibrations below 60 cm^-1 counted as 60): 401.3 J/(mol K)
Rotational constants (GHz): 2.158, 0.805, 0.779

22
C9H11NO
O -1.162 -1.521 -1.221
C 0.022 -2.227 -0.914
N 1.285 -1.554 -1.158
C 1.288 -0.422 -2.074
C 1.498 -0.204 -0.621
C 0.483 0.468 0.242
C 0.331 0.045 1.565
C -0.601 0.649 2.401
C -1.388 1.693 1.926
C -1.234 2.131 0.615
C -0.305 1.522 -0.221
H -1.320 -0.873 -0.531
H 0.008 -3.105 -1.554
H 0.024 -2.547 0.130
H 0.330 -0.126 -2.481
H 2.129 -0.374 -2.751
H 2.518 -0.065 -0.281
H 0.948 -0.764 1.935
H -0.713 0.305 3.419
H -2.113 2.164 2.574
H -1.839 2.946 0.243
H -0.190 1.861 -1.242

## O[N@@]1C[C@@H]1c1ccncc1, C7H8N2O

Harmonic vibrations (cm^-1): 50, 108, 153, 187, 271, 332, 384, 409, 464, 559, 585, 676, 747, 784, 793, 847, 879, 886, 962, 980, 1004, 1008, 1016, 1085, 1091, 1107, 1122, 1159, 1207, 1236, 1245, 1272, 1358, 1385, 1416, 1449, 1489, 1535, 1610, 1652, 3136, 3172, 3174, 3185, 3192, 3202, 3242, 3831
Zero-point energy: 3.883 eV
Entropy at 298.15 K (vibrations below 60 cm^-1 counted as 60): 384.2 J/(mol K)
Rotational constants (GHz): 3.873, 0.759, 0.698

18
C7H8N2O
O 3.083 -1.146 -0.531
N 1.660 -1.124 -0.729
C 1.057 -1.971 0.290
C 1.025 -0.491 0.446
C -0.200 0.298 0.201
C -0.584 1.303 1.084
C -1.752 2.012 0.833
N -2.543 1.795 -0.220
C -2.161 0.833 -1.065
C -1.017 0.064 -0.903
H 3.403 -0.789 -1.364
H 0.164 -2.490 -0.027
H 1.750 -2.518 0.912
H 1.729 -0.084 1.158
H 0.015 1.532 1.954
H -2.068 2.795 1.511
H -2.806 0.670 -1.919
H -0.755 -0.690 -1.631

## O[N@@]1C[C@H]1c1ccncc1, C7H8N2O

Harmonic vibrations (cm^-1): 53, 119, 182, 232, 257, 368, 389, 429, 462, 546, 645, 677, 727, 745, 768, 840, 849, 880, 977, 978, 1002, 1009, 1014, 1084, 1095, 1114, 1130, 1170, 1208, 1245, 1250, 1284, 1361, 1392, 1421, 1451, 1498, 1538, 1608, 1649, 3141, 3169, 3172, 3175, 3191, 3225, 3240, 3828
Zero-point energy: 3.892 eV
Entropy at 298.15 K (vibrations below 60 cm^-1 counted as 60): 379.2 J/(mol K)
Rotational constants (GHz): 3.214, 0.908, 0.813

18
C7H8N2O
O -2.163 1.172 -0.007
N -1.469 1.397 -1.240
C -0.299 2.212 -0.941
C -0.100 0.770 -1.216
C 0.294 -0.214 -0.187
C 0.232 0.009 1.187
C 0.640 -0.998 2.052
N 1.098 -2.189 1.658
C 1.155 -2.397 0.342
C 0.769 -1.456 -0.604
H -2.925 0.666 -0.299
H -0.219 2.536 0.086
H -0.047 2.945 -1.692
H 0.197 0.498 -2.219
H -0.132 0.940 1.591
H 0.596 -0.838 3.122
H 1.529 -3.363 0.027
H 0.843 -1.689 -1.658